**Computed bond lengths and angles (gas phase, atoms numbered as in the SMILES, hydrogens last)**

C[Si](C)(C)[C@@H](O)/C=C\C(=O)c1ccco1

bond: length (Å)
C1-Si2: 1.871
Si2-C3: 1.863
Si2-C4: 1.862
Si2-C5: 1.922
C5-O6: 1.416
C5-C7: 1.480
C7=C8: 1.351
C8-C9: 1.467
C9=O10: 1.230
C9-C11: 1.466
C11:C12: 1.364
C12:C13: 1.422
C13:C14: 1.360
C14:O15: 1.352
O15:C11: 1.366

angle: value (degrees)
C1-Si2-C3: 110.5
C1-Si2-C4: 110.7
C1-Si2-C5: 109.5
C3-Si2-C4: 111.1
C3-Si2-C5: 108.7
C4-Si2-C5: 106.2
Si2-C5-O6: 109.8
Si2-C5-C7: 110.2
O6-C5-C7: 117.7
C5-C7-C8: 132.4
C7-C8-C9: 127.7
C8-C9-O10: 125.4
C8-C9-C11: 116.9
O10-C9-C11: 117.7

CC(C)(C)[C@H]1C=C[C@@H](c2ccc(Cl)cc2)C=C1

bond: length (Å)
C1-C2: 1.529
C2-C3: 1.526
C2-C4: 1.529
C2-C5: 1.560
C5-C6: 1.501
C6=C7: 1.334
C7-C8: 1.501
C8-C9: 1.517
C9:C10: 1.392
C10:C11: 1.392
C11:C12: 1.386
C12-Cl13: 1.733
C12:C14: 1.390
C14:C15: 1.388
C8-C16: 1.501
C16=C17: 1.334
C17-C5: 1.501
C15:C9: 1.395

angle: value (degrees)
C1-C2-C3: 109.3
C1-C2-C4: 107.8
C1-C2-C5: 109.7
C3-C2-C4: 109.3
C3-C2-C5: 110.9
C4-C2-C5: 109.7
C2-C5-C6: 112.8
C2-C5-C17: 112.8
C6-C5-C17: 110.9
C5-C6-C7: 124.7
C6-C7-C8: 124.2
C7-C8-C9: 111.4
C7-C8-C16: 111.4
C9-C8-C16: 111.3

CC(C)(C)[C@H]1C=C[C@H](c2ccc(Cl)cc2)C=C1

bond: length (Å)
C1-C2: 1.529
C2-C3: 1.526
C2-C4: 1.529
C2-C5: 1.561
C5-C6: 1.500
C6=C7: 1.333
C7-C8: 1.503
C8-C9: 1.517
C9:C10: 1.391
C10:C11: 1.392
C11:C12: 1.386
C12-Cl13: 1.732
C12:C14: 1.390
C14:C15: 1.387
C8-C16: 1.502
C16=C17: 1.333
C17-C5: 1.500
C15:C9: 1.396

angle: value (degrees)
C1-C2-C3: 109.5
C1-C2-C4: 108.2
C1-C2-C5: 109.5
C3-C2-C4: 109.5
C3-C2-C5: 110.8
C4-C2-C5: 109.4
C2-C5-C6: 112.5
C2-C5-C17: 112.4
C6-C5-C17: 111.0
C5-C6-C7: 124.4
C6-C7-C8: 124.1
C7-C8-C9: 110.4
C7-C8-C16: 111.4
C9-C8-C16: 110.4

COCC(=O)OCBr

bond: length (Å)
C1-O2: 1.416
O2-C3: 1.393
C3-C4: 1.518
C4=O5: 1.199
C4-O6: 1.356
O6-C7: 1.400
C7-Br8: 1.944

angle: value (degrees)
C1-O2-C3: 112.2
O2-C3-C4: 115.5
C3-C4-O5: 123.9
C3-C4-O6: 112.1
O5-C4-O6: 124.0
C4-O6-C7: 115.3
O6-C7-Br8: 111.0

O=C(N[C@@H](Br)Cc1ccccc1)c1ccccc1

bond: length (Å)
O1=C2: 1.215
C2-N3: 1.374
N3-C4: 1.410
C4-Br5: 1.997
C4-C6: 1.525
C6-C7: 1.505
C7:C8: 1.395
C8:C9: 1.390
C9:C10: 1.391
C10:C11: 1.390
C11:C12: 1.391
C2-C13: 1.494
C13:C14: 1.396
C14:C15: 1.390
C15:C16: 1.390
C16:C17: 1.392
C17:C18: 1.388
C12:C7: 1.397
C18:C13: 1.394

angle: value (degrees)
O1-C2-N3: 121.9
O1-C2-C13: 122.4
N3-C2-C13: 115.7
C2-N3-C4: 121.1
N3-C4-Br5: 111.0
N3-C4-C6: 112.2
Br5-C4-C6: 109.6
C4-C6-C7: 113.9
C6-C7-C8: 121.3
C6-C7-C12: 120.0
C8-C7-C12: 118.7
C7-C8-C9: 120.6
C8-C9-C10: 120.3
C9-C10-C11: 119.7

C=CCCCS(=O)(=O)C=C

bond: length (Å)
C1=C2: 1.332
C2-C3: 1.497
C3-C4: 1.531
C4-C5: 1.523
C5-S6: 1.774
S6=O7: 1.435
S6=O8: 1.435
S6-C9: 1.758
C9=C10: 1.329

angle: value (degrees)
C1-C2-C3: 124.6
C2-C3-C4: 112.6
C3-C4-C5: 111.4
C4-C5-S6: 110.0
C5-S6-O7: 108.0
C5-S6-O8: 108.3
C5-S6-C9: 103.2
O7-S6-O8: 120.2
O7-S6-C9: 107.4
O8-S6-C9: 108.4
S6-C9-C10: 120.1